Bonds broken and formed, computed (gas phase, 298.15 K, bond dissociation enthalpies in kcal/mol, ±0.5 kcal/mol)

C=CC(=O)OCOC(C)=O + water, O → CC(=O)OCOC(=O)O + ethylene, C=C; broken C-C in C=CC(=O)OCOC(C)=O 104.8, O-H in water, O 118.6; formed C-O in CC(=O)OCOC(=O)O 111.8, C-H in ethylene, C=C 110.5; ΔH 223.4 - 222.3 = 1.1 kcal/mol